# Computed conformers (isolated molecules, atoms numbered as in the SMILES, hydrogens last, machine-learned potential, ±0.4 kJ/mol)

## C=C[C@H]1CCC[C@H](C(=O)N[C@H]2CC[C@H]3OCCC[C@@H]32)NC1

conformer	shape	relative energy (kJ/mol)
1	C1-C2-C3-C4 -3°; C6-C7-C8-O9 67°; C7-C8-N10-C11 172°; C8-N10-C11-C12 151°; C13 on C14 equatorial; C11 on C19 equatorial	0.0
2	C1-C2-C3-C4 118°; C6-C7-C8-O9 174°; C7-C8-N10-C11 -175°; C8-N10-C11-C12 150°; C13 on C14 equatorial; C11 on C19 equatorial	18.2
3	C1-C2-C3-C4 -123°; C6-C7-C8-O9 166°; C7-C8-N10-C11 -173°; C8-N10-C11-C12 70°; C13 on C14 equatorial; C11 on C19 equatorial	21.7
4	C1-C2-C3-C4 119°; C6-C7-C8-O9 19°; C7-C8-N10-C11 179°; C8-N10-C11-C12 153°; C13 on C14 equatorial; C11 on C19 equatorial	25.6

## C=C[C@H]1CCC[C@H](C(=O)N[C@H]2CC[C@@H]3OCCC[C@@H]23)NC1

conformer	shape	relative energy (kJ/mol)
1	C1-C2-C3-C4 -129°; C6-C7-C8-O9 34°; C7-C8-N10-C11 -176°; C8-N10-C11-C12 154°; C13 on C14 equatorial; C11 on C19 equatorial	0.0
2	C1-C2-C3-C4 112°; C6-C7-C8-O9 -144°; C7-C8-N10-C11 176°; C8-N10-C11-C12 157°; C13 on C14 equatorial; C11 on C19 equatorial	5.8
3	C1-C2-C3-C4 -125°; C6-C7-C8-O9 87°; C7-C8-N10-C11 172°; C8-N10-C11-C12 98°; C13 on C14 equatorial; C11 on C19 equatorial	10.7
4	C1-C2-C3-C4 -130°; C6-C7-C8-O9 -147°; C7-C8-N10-C11 175°; C8-N10-C11-C12 157°; C13 on C14 equatorial; C11 on C19 equatorial	12.9
5	C1-C2-C3-C4 -118°; C6-C7-C8-O9 -134°; C7-C8-N10-C11 177°; C8-N10-C11-C12 156°; C13 on C14 equatorial; C11 on C19 equatorial; hydrogen bond N20-H···O9 2.09 Å	14.3

## c1ccc(Cc2ccc3ccccc3c2)cc1

conformer	shape	relative energy (kJ/mol)
1	C3-C4-C5-C6 -62°; C4-C5-C6-C7 -63°	0.0
2	C3-C4-C5-C6 118°; C4-C5-C6-C7 -51°	0.3
3	C3-C4-C5-C6 -65°; C4-C5-C6-C7 140°	2.4
4	C3-C4-C5-C6 -127°; C4-C5-C6-C7 -122°	3.3
5	C3-C4-C5-C6 -34°; C4-C5-C6-C7 110°	3.6

## C=C[C@H](C[C@@H](C=C)C(=O)O)C(N)=O

conformer	shape	relative energy (kJ/mol)
1	C1-C2-C3-C4 -122°; C2-C3-C4-C5 -64°; C3-C4-C5-C6 102°; C4-C5-C6-C7 -119°; C4-C5-C8-O9 -115°; hydrogen bond O10-H···O13 1.78 Å	0.0
2	C1-C2-C3-C4 -117°; C2-C3-C4-C5 175°; C3-C4-C5-C6 174°; C4-C5-C6-C7 6°; C4-C5-C8-O9 -13°	0.2
3	C1-C2-C3-C4 -113°; C2-C3-C4-C5 -48°; C3-C4-C5-C6 179°; C4-C5-C6-C7 -115°; C4-C5-C8-O9 88°	0.9
4	C1-C2-C3-C4 110°; C2-C3-C4-C5 172°; C3-C4-C5-C6 174°; C4-C5-C6-C7 5°; C4-C5-C8-O9 -14°	2.7
5	C1-C2-C3-C4 109°; C2-C3-C4-C5 172°; C3-C4-C5-C6 172°; C4-C5-C6-C7 109°; C4-C5-C8-O9 -26°	3.0

## C=C[C@@H](C[C@@H](C=C)C(=O)O)C(N)=O

conformer	shape	relative energy (kJ/mol)
1	C1-C2-C3-C4 -8°; C2-C3-C4-C5 -171°; C3-C4-C5-C6 69°; C4-C5-C6-C7 -104°; C4-C5-C8-O9 -91°	0.0
2	C1-C2-C3-C4 123°; C2-C3-C4-C5 -162°; C3-C4-C5-C6 70°; C4-C5-C6-C7 10°; C4-C5-C8-O9 -11°	0.6
3	C1-C2-C3-C4 -4°; C2-C3-C4-C5 -178°; C3-C4-C5-C6 59°; C4-C5-C6-C7 -122°; C4-C5-C8-O9 -40°	3.2
4	C1-C2-C3-C4 108°; C2-C3-C4-C5 75°; C3-C4-C5-C6 176°; C4-C5-C6-C7 -118°; C4-C5-C8-O9 104°; hydrogen bond N12-H···O9 2.15 Å	5.2
5	C1-C2-C3-C4 -132°; C2-C3-C4-C5 76°; C3-C4-C5-C6 -178°; C4-C5-C6-C7 -110°; C4-C5-C8-O9 -81°; hydrogen bond O10-H···O13 1.81 Å	5.7

## CCOc1ncc(/C=C/C(=O)Nc2ccc3nsnc3c2)cc1O

conformer	shape	relative energy (kJ/mol)
1	C1-C2-O3-C4 179°; C2-O3-C4-N5 1°; C6-C7-C8-C9 179°; C8-C9-C10-O11 1°; C9-C10-N12-C13 179°	0.0
2	C1-C2-O3-C4 -80°; C2-O3-C4-N5 -3°; C6-C7-C8-C9 180°; C8-C9-C10-O11 -1°; C9-C10-N12-C13 -179°	1.2
3	C1-C2-O3-C4 -180°; C2-O3-C4-N5 1°; C6-C7-C8-C9 -175°; C8-C9-C10-O11 4°; C9-C10-N12-C13 177°	2.5
4	C1-C2-O3-C4 179°; C2-O3-C4-N5 0°; C6-C7-C8-C9 -14°; C8-C9-C10-O11 -1°; C9-C10-N12-C13 -180°	4.6
5	C1-C2-O3-C4 -178°; C2-O3-C4-N5 -1°; C6-C7-C8-C9 176°; C8-C9-C10-O11 150°; C9-C10-N12-C13 177°	8.6